# Conformers, computed (isolated molecules, atoms numbered as in the SMILES, hydrogens last, machine-learned potential, ±0.004 eV)

## C=CCCC(=O)/C=C(\O)[S@@](C)=O

| conformer | shape | ΔE (eV) |
| --- | --- | --- |
| 1 | C1-C2-C3-C4 -114°; C2-C3-C4-C5 -68°; C3-C4-C5-O6 -12°; C4-C5-C7-C8 179°; C7-C8-O9-H21 0°; hydrogen bond O9-H···O6 1.66 Å | 0.000 |
| 2 | C1-C2-C3-C4 117°; C2-C3-C4-C5 179°; C3-C4-C5-O6 -4°; C4-C5-C7-C8 -179°; C7-C8-O9-H21 0°; hydrogen bond O9-H···O6 1.66 Å | 0.003 |
| 3 | C1-C2-C3-C4 -118°; C2-C3-C4-C5 58°; C3-C4-C5-O6 -116°; C4-C5-C7-C8 -177°; C7-C8-O9-H21 0°; hydrogen bond O9-H···O6 1.65 Å | 0.009 |
| 4 | C1-C2-C3-C4 0°; C2-C3-C4-C5 179°; C3-C4-C5-O6 -3°; C4-C5-C7-C8 180°; C7-C8-O9-H21 0°; hydrogen bond O9-H···O6 1.66 Å | 0.009 |
| 5 | C1-C2-C3-C4 117°; C2-C3-C4-C5 -59°; C3-C4-C5-O6 117°; C4-C5-C7-C8 178°; C7-C8-O9-H21 0°; hydrogen bond O9-H···O6 1.65 Å | 0.013 |

## Cc1ccc(CC(=O)CC(F)F)cc1

| conformer | shape | ΔE (eV) |
| --- | --- | --- |
| 1 | C4-C5-C6-C7 111°; C5-C6-C7-O8 117°; C6-C7-C9-C10 -143°; C7-C9-C10-F11 -175° | 0.000 |
| 2 | C4-C5-C6-C7 68°; C5-C6-C7-O8 -118°; C6-C7-C9-C10 117°; C7-C9-C10-F11 178° | 0.001 |
| 3 | C4-C5-C6-C7 -61°; C5-C6-C7-O8 109°; C6-C7-C9-C10 156°; C7-C9-C10-F11 -71° | 0.003 |
| 4 | C4-C5-C6-C7 126°; C5-C6-C7-O8 118°; C6-C7-C9-C10 -41°; C7-C9-C10-F11 -57° | 0.050 |
| 5 | C4-C5-C6-C7 65°; C5-C6-C7-O8 -112°; C6-C7-C9-C10 64°; C7-C9-C10-F11 45° | 0.053 |

## CC(=O)c1cccc2c1ncc1cc(/C=C/C#N)ncc12

| conformer | shape | ΔE (eV) |
| --- | --- | --- |
| 1 | C1-C2-C4-C5 -144°; C13-C14-C15-C16 180° | 0.000 |
| 2 | C1-C2-C4-C5 144°; C13-C14-C15-C16 -4° | 0.094 |

## CC(=O)c1cccc2c1ncc1cc(/C=C\C#N)ncc12

| conformer | shape | ΔE (eV) |
| --- | --- | --- |
| 1 | C1-C2-C4-C5 -145°; C13-C14-C15-C16 0° | 0.000 |
| 2 | C1-C2-C4-C5 -145°; C13-C14-C15-C16 -7° | 0.001 |
| 3 | C1-C2-C4-C5 144°; C13-C14-C15-C16 179° | 0.069 |

## NC(=O)c1nc(OC(F)(F)F)nn1/C=N/O

| conformer | shape | ΔE (eV) |
| --- | --- | --- |
| 1 | H17-N1-C2-O3 180°; N1-C2-C4-N5 0°; N5-C6-O7-C8 178°; C6-O7-C8-F9 62°; N12-N13-C14-N15 1° | 0.000 |
| 2 | H17-N1-C2-O3 0°; N1-C2-C4-N5 0°; N5-C6-O7-C8 0°; C6-O7-C8-F9 61°; N12-N13-C14-N15 0° | 0.008 |
| 3 | H17-N1-C2-O3 -170°; N1-C2-C4-N5 -21°; N5-C6-O7-C8 3°; C6-O7-C8-F9 59°; N12-N13-C14-N15 125° | 0.144 |

## NC(=O)c1nc(OC(F)(F)F)nn1/C=N\O

| conformer | shape | ΔE (eV) |
| --- | --- | --- |
| 1 | H17-N1-C2-O3 179°; N1-C2-C4-N5 0°; N5-C6-O7-C8 -1°; C6-O7-C8-F9 62°; N12-N13-C14-N15 1°; hydrogen bond O16-H···N12 1.80 Å | 0.000 |
| 2 | H17-N1-C2-O3 0°; N1-C2-C4-N5 -1°; N5-C6-O7-C8 180°; C6-O7-C8-F9 180°; N12-N13-C14-N15 -1°; hydrogen bond O16-H···N12 1.81 Å | 0.003 |
| 3 | H17-N1-C2-O3 0°; N1-C2-C4-N5 1°; N5-C6-O7-C8 180°; C6-O7-C8-F9 -61°; N12-N13-C14-N15 -1° | 0.076 |
| 4 | H17-N1-C2-O3 180°; N1-C2-C4-N5 1°; N5-C6-O7-C8 0°; C6-O7-C8-F9 61°; N12-N13-C14-N15 0° | 0.089 |